# Tautomeric equilibria (computed, gas phase, 298.15 K, from a machine-learned potential, ±2 kJ/mol)

tautomer A	tautomer B	ΔH (A to B) (kJ/mol)	ΔG (A to B) (kJ/mol)	B at equilibrium (%)
CC(C)(C)C(=N)C(O)NCS	CC(C)(C)C(N)C(=O)NCS	-91.1	-91.3	>99
CC(C)(C)C(N)=C(O)NCS	CC(C)(C)C(N)C(=O)NCS	-107.5	-108.2	>99
CC(C)(C)C(N)C(O)=NCS	CC(C)(C)C(N)C(=O)NCS	-60.2	-59.3	>99
CCOC(O)=NC=C(O)OC	CCOC(=O)NCC(=O)OC	-170.0	-171.8	>99
CCOC(O)=NCC(=O)OC	CCOC(=O)NCC(=O)OC	-77.5	-82.8	>99
CCOC(=O)NC=C(O)OC	CCOC(=O)NCC(=O)OC	-95.3	-98.5	>99
C#Cc1cnc(-c2ccccc2)[nH]1	C#Cc1c[nH]c(-c2ccccc2)n1	3.8	3.9	17